Conformers of C[Si](C)(CS(C)(=O)=O)[C@H]1CCCCN1, computed (isolated molecules, atoms numbered as in the SMILES, hydrogens last, ±0.1 kcal/mol):

conformer: shape, energy above the lowest (kcal/mol)
1: C1-Si2-C4-S5 -68°; Si2-C4-S5-C6 172°; C1-Si2-C9-C10 33°; Si2 on C9 equatorial; hydrogen bond N14-H···O8 2.17 Å, 0.00
2: C1-Si2-C4-S5 -162°; Si2-C4-S5-C6 -176°; C1-Si2-C9-C10 47°; Si2 on C9 equatorial; hydrogen bond N14-H···O7 2.09 Å, 0.90
3: C1-Si2-C4-S5 177°; Si2-C4-S5-C6 180°; C1-Si2-C9-C10 65°; Si2 on C9 equatorial; hydrogen bond N14-H···O7 2.16 Å, 1.09
4: C1-Si2-C4-S5 -168°; Si2-C4-S5-C6 90°; C1-Si2-C9-C10 -69°; Si2 on C9 equatorial, 1.33
5: C1-Si2-C4-S5 -72°; Si2-C4-S5-C6 48°; C1-Si2-C9-C10 -56°; Si2 on C9 equatorial; hydrogen bond N14-H···O7 2.04 Å, 1.87